Calculated enthalpies of isomers (isolated molecules, 298.15 K)

**C8H12O4 (±0.9 kJ/mol)**

isomer	relative enthalpy (kJ/mol)
COCC(=O)/C=C/CC(=O)OC	0.7
COCC(=O)/C=C\CC(=O)OC	0.0

**C5H7BrO4S (±0.9 kJ/mol)**

isomer	relative enthalpy (kJ/mol)
CS(=O)(=O)[C@@H]1C[C@@H](Br)C(=O)O1	0.0
CS(=O)(=O)[C@@H]1C[C@H](Br)C(=O)O1	11.4

**C8H10N6O5 (±3 kJ/mol)**

isomer	relative enthalpy (kJ/mol)
N#C[C@@](CNc1nnon1)(C(=O)O)C(=O)OCCN	132.5
CC(=O)NCC(=O)N(C(=O)O)c1cnnc(NO)n1	0.0